Effects of one substituent, calculated (isolated molecules, 298.15 K, from a machine-learned potential, ±0.02 eV)

Bond dissociation enthalpy:

| substituent | molecule | product | bond dissociation enthalpy (eV) |
| --- | --- | --- | --- |
| ethynyl | C#CCCCCCc1ccccc1 | C#CCCC[CH]Cc1ccccc1 + [H] | 4.312 |
| methoxy | COCCCCCc1ccccc1 | COCCC[CH]Cc1ccccc1 + [H] | 4.302 |
| benzyl | c1ccc(CCCCCCc2ccccc2)cc1 | [CH](CCCCc1ccccc1)Cc1ccccc1 + [H] | 4.282 |
| trifluoromethyl | FC(F)(F)CCCCCc1ccccc1 | FC(F)(F)CCC[CH]Cc1ccccc1 + [H] | 4.311 |
| carbamoyl | NC(=O)CCCCCc1ccccc1 | NC(=O)CCC[CH]Cc1ccccc1 + [H] | 4.224 |
| dimethylamino | CN(C)CCCCCc1ccccc1 | CN(C)CCC[CH]Cc1ccccc1 + [H] | 4.255 |
| tert-butyl | CC(C)(C)CCCCCc1ccccc1 | CC(C)(C)CCC[CH]Cc1ccccc1 + [H] | 4.259 |
| fluoro | FCCCCCc1ccccc1 | FCCC[CH]Cc1ccccc1 + [H] | 4.311 |
| acetyl | CC(=O)CCCCCc1ccccc1 | CC(=O)CCC[CH]Cc1ccccc1 + [H] | 4.236 |
| carboxy | O=C(O)CCCCCc1ccccc1 | O=C(O)CCC[CH]Cc1ccccc1 + [H] | 4.299 |
| mercapto | SCCCCCc1ccccc1 | SCCC[CH]Cc1ccccc1 + [H] | 4.288 |
| chloro | ClCCCCCc1ccccc1 | ClCCC[CH]Cc1ccccc1 + [H] | 4.279 |
| cyclopropyl | c1ccc(CCCCCC2CC2)cc1 | [CH](CCCC1CC1)Cc1ccccc1 + [H] | 4.260 |
| ethyl | CCCCCCCc1ccccc1 | CCCCC[CH]Cc1ccccc1 + [H] | 4.304 |
| phenyl | c1ccc(CCCCCc2ccccc2)cc1 | [CH](CCCc1ccccc1)Cc1ccccc1 + [H] | 4.208 |
| aminomethyl | NCCCCCCc1ccccc1 | NCCCC[CH]Cc1ccccc1 + [H] | 4.274 |
| vinyl | C=CCCCCCc1ccccc1 | C=CCCC[CH]Cc1ccccc1 + [H] | 4.236 |
| acetoxy | CC(=O)OCCCCCc1ccccc1 | CC(=O)OCCC[CH]Cc1ccccc1 + [H] | 4.282 |
| isopropyl | CC(C)CCCCCc1ccccc1 | CC(C)CCC[CH]Cc1ccccc1 + [H] | 4.295 |
| methoxycarbonyl | COC(=O)CCCCCc1ccccc1 | COC(=O)CCC[CH]Cc1ccccc1 + [H] | 4.296 |

Deprotonation enthalpy:

| substituent | molecule | product | deprotonation enthalpy (eV) |
| --- | --- | --- | --- |
| formyl | CC(=O)CNC(=O)NC=O | CC(=O)CNC(=O)[N-]C=O | 14.673 |
| aminomethyl | CC(=O)CNC(=O)NCN | CC(=O)CNC(=O)[N-]CN | 15.174 |
| tert-butyl | CC(=O)CNC(=O)NC(C)(C)C | CC(=O)CNC(=O)[N-]C(C)(C)C | 15.314 |
| 2-hydroxyethyl | CC(=O)CNC(=O)NCCO | CC(=O)CNC(=O)[N-]CCO | 14.972 |
| carboxymethyl | CC(=O)CNC(=O)NCC(=O)O | CC(=O)CNC(=O)[N-]CC(=O)O | 14.731 |
| methoxymethyl | COCNC(=O)NCC(C)=O | COC[N-]C(=O)NCC(C)=O | 15.219 |
| H | CC(=O)CNC(N)=O | CC(=O)CNC([NH-])=O | 15.415 |
| hydroxymethyl | CC(=O)CNC(=O)NCO | CC(=O)CNC(=O)[N-]CO | 15.257 |